**Enthalpies of isomers, computed (isolated molecules, 298.15 K)**

C12H16ClN (±0.2 kcal/mol):

isomer,ΔH relative to the lowest isomer listed (kcal/mol)
Nc1ccc([C@H]2CC[C@@H](Cl)CC2)cc1,0.1
Nc1ccc([C@H]2CC[C@H](Cl)CC2)cc1,0.0

C12H20 (±0.5 kcal/mol):

isomer,ΔH relative to the lowest isomer listed (kcal/mol)
CC(C)/C=C/C=C/C=C/C(C)C,35.9
C1CC[C@@H]2C[C@@H]3C[C@@H]3C[C@@H]2CC1,28.4
C1CC[C@@H]2[C@@H](CC1)[C@@H]1CCC[C@H]21,23.7
C=C[C@@H]1CC[C@H]2CCCCC[C@H]21,19.6
C1CC[C@@H]2[C@@H](C1)CC[C@H]1CC[C@H]12,15.2
C=C[C@@H]1CC[C@@H]2[C@H](CC[C@H]2C)C1,14.7
C=C[C@@H]1CC[C@H]2CCCC[C@@H]2C1,9.4
C1C[C@@H]2CC[C@H]3CCC[C@@H]3[C@H]2C1,2.2
C1C[C@@H]2C[C@@H]3CCC[C@H]3C[C@H]2C1,2.2
C1C[C@@H]2CCCC23CCC[C@H]3C1,1.6
C1CC[C@@]23CCC[C@@H]2CC[C@H]3C1,0.4
C1CC[C@@H]2[C@@H](C1)C[C@@H]1CCC[C@@H]12,0.0

C8H9F3Si (±0.5 kcal/mol):

isomer,ΔH relative to the lowest isomer listed (kcal/mol)
FC(F)(F)[C@@H]([SiH3])c1ccccc1,8.0
FC(F)(F)c1ccc(C[SiH3])cc1,6.8
FC(F)(F)Cc1cccc([SiH3])c1,6.3
FC(F)(F)C[SiH2]c1ccccc1,0.0
C[SiH2]c1ccc(C(F)(F)F)cc1,0.0

C12H22FN5O2S2 (±0.3 kcal/mol):

isomer,ΔH relative to the lowest isomer listed (kcal/mol)
CC(C)N(N)[C@@H]1C[C@@H](S(N)(=O)=O)[C@H](Nc2nccs2)C[C@H]1F,1.4
CC(C)N(N)[C@@H]1C[C@@H](S(N)(=O)=O)[C@@H](Nc2nccs2)C[C@H]1F,1.1
CC(C)N(N)[C@@H]1C[C@@H](S(N)(=O)=O)[C@H](Nc2nccs2)C[C@@H]1F,0.6
CC(C)N(N)[C@@H]1C[C@H](S(N)(=O)=O)[C@@H](Nc2nccs2)C[C@H]1F,0.0

C8H17N4O2P (±0.2 kcal/mol):

isomer,ΔH relative to the lowest isomer listed (kcal/mol)
CN[C@@H](N(N)CCO)[P@@](C)c1ncco1,1.9
CN[C@@H](N(N)CCO)[P@](C)c1ncco1,0.0

C6H7F2NO (±0.5 kcal/mol):

isomer,ΔH relative to the lowest isomer listed (kcal/mol)
C#CC[C@@H](CC(F)F)N=O,80.2
COc1ccc(C(F)F)[nH]1,5.2
N#CC/C=C(\O)CC(F)F,3.6
N#CC[C@@H](C=O)CC(F)F,0.0

C6H8F3NO2 (±0.2 kcal/mol):

isomer,ΔH relative to the lowest isomer listed (kcal/mol)
C/N=C(/COC(F)(F)F)[C@@H]1CO1,0.9
C/N=C(\COC(F)(F)F)[C@@H]1CO1,0.0

C9H10OS (±0.2 kcal/mol):

isomer,ΔH relative to the lowest isomer listed (kcal/mol)
S[C@@H]1C[C@@H]1Oc1ccccc1,1.1
S[C@@H]1C[C@H]1Oc1ccccc1,0.0